# Reaction enthalpies from bond strengths (computed, gas phase, 298.15 K, bond dissociation enthalpies in kJ/mol, from a machine-learned potential, ±2 kJ/mol)

O=[N+]([O-])c1ccccc1F + C (methane) -> Cc1ccccc1[N+](=O)[O-] + F (hydrogen fluoride): ΔH -57 kJ/mol
  broken: C-F in O=[N+]([O-])c1ccccc1F 511, C-H in C (methane) 438
  formed: C-C in Cc1ccccc1[N+](=O)[O-] 436, F-H in F (hydrogen fluoride) 570